Tautomeric equilibria (computed, gas phase, 298.15 K, ±0.3 kcal/mol)

tautomer A,tautomer B,ΔH (A to B) (kcal/mol),ΔG (A to B) (kcal/mol),B at equilibrium (%)
O=CC1CN=NN1,O=CC1CNN=N1,0.8,0.5,30
O=CC1CN=NN1,OC=C1CN=NN1,6.8,6.2,<1
O=CC1CN=NN1,O=CC1=NNNC1,8.3,8.1,<1
O=CC1CN=NN1,OC=C1CNN=N1,3.7,3.9,<1
CN(C)N1CCCC1=O,CN(C)N1CCC=C1O,23.0,23.8,<1
COOC(=O)CBr,COOC(O)=CBr,20.4,20.5,<1
CC(=O)OCO,C=C(O)OCO,27.7,28.2,<1
O=NCC[N+](=O)[O-],O=[N+]([O-])CC=NO,-14.6,-14.6,>99
O=NCC[N+](=O)[O-],[O-][N+](O)=CC=NO,-8.1,-7.7,>99
O=NCC[N+](=O)[O-],O=[N+]([O-])C=CNO,-5.4,-4.9,>99
O=NCC[N+](=O)[O-],O=NCC=[N+]([O-])O,11.9,11.4,<1
C=CCCC(=S)C#N,C=CCC=C(S)C#N,-2.1,-2.5,99
CC(C)(C)CC(=O)CF,CC(C)(C)CC(O)=CF,9.0,9.5,<1
CC(C)(C)CC(=O)CF,CC(C)(C)C=C(O)CF,10.2,10.4,<1
CC(C)CNC[N+](=O)[O-],CC(C)CNC=[N+]([O-])O,10.5,10.1,<1